**Geometry (calculated, gas phase, Å, at the energy minimum)**

21
C6H11NO2Si
H 3.56 -2.01 -1.60
H -1.76 -0.44 -2.61
H 2.32 -2.27 -0.25
H 1.20 1.03 -0.22
Si -2.07 1.31 2.69
N -1.04 -0.58 -1.92
C 2.14 -0.50 -1.36
C 2.70 -1.66 -1.05
C -0.13 0.39 -1.73
O 0.48 -0.83 0.31
H -2.14 0.15 3.60
H 2.52 0.11 -2.17
H -1.05 -1.40 -1.34
O -0.08 1.42 -2.37
H -3.42 1.63 2.20
H -0.57 -1.09 1.99
H -0.72 1.61 0.52
C 0.94 0.08 -0.67
H -1.58 2.49 3.44
C -0.93 0.89 1.30
C -0.37 -0.33 1.25
SMILES: C=C[C@H](O/C=C/[SiH3])C(N)=O

21
C6H11NO2Si
O 0.37 -0.12 -0.20
H -1.76 -0.54 0.96
N 0.75 2.24 -1.21
H -3.46 -0.43 0.24
H 2.42 0.60 2.04
H -2.52 0.17 -1.94
H 0.97 3.16 -1.54
H 2.17 -1.08 3.73
C -1.89 -0.03 -1.09
H 0.42 -2.13 -0.69
Si 1.53 -0.45 2.56
C 1.20 -1.74 1.27
H 0.27 0.19 2.99
H -0.12 -0.60 -2.14
C 0.65 -1.42 0.09
C -2.39 -0.35 0.10
H 1.43 -2.78 1.42
O -0.68 1.86 -2.94
C -0.42 0.10 -1.36
C -0.13 1.50 -1.92
H 1.18 1.87 -0.39
SMILES: C=C[C@H](O/C=C\[SiH3])C(N)=O

26
C8H13NO3S
H -1.95 -0.90 1.93
H -0.74 2.71 -3.50
H -0.02 1.37 1.22
H -1.46 3.79 -2.30
H -1.78 1.46 1.41
C -0.96 0.82 1.11
C -0.56 3.24 -2.57
C -0.23 2.23 -1.51
H 0.38 -2.39 -0.59
O 0.85 1.96 -1.07
H -0.69 -0.21 2.96
C 0.03 -1.47 1.36
N -1.17 0.50 -0.30
O -0.43 -0.58 -2.15
H 0.28 3.91 -2.69
O -1.39 1.61 -1.10
H 2.52 -2.42 -0.10
C -0.95 -0.45 1.93
S 1.71 -0.80 1.50
H 3.71 -1.97 1.13
H -0.00 -2.38 1.95
H 2.41 -3.10 1.55
H -1.29 -2.36 -0.08
C -0.60 -0.57 -0.95
C -0.36 -1.79 -0.08
C 2.67 -2.22 0.96
SMILES: CS[C@H]1CCN(OC(C)=O)C(=O)C1

55
C20H31N2OP
H -0.04 -1.73 -2.24
H -2.63 0.68 -2.37
H -2.44 0.80 0.13
C -0.37 0.52 0.22
C 1.82 0.27 -4.25
H -0.39 2.76 1.14
C -0.14 1.43 -3.43
H 0.13 -3.20 2.17
H -4.19 1.97 -0.64
H -1.16 4.68 -2.08
C -3.92 3.01 -0.82
H 3.62 -3.97 2.86
H 1.54 -3.43 1.12
H 4.22 -6.29 3.54
H -1.20 4.20 0.56
C 2.91 -4.79 2.74
H -2.33 5.23 -0.88
H 1.09 -0.43 4.65
H -1.99 -0.73 -1.56
C -1.57 1.05 -0.50
C 3.21 -5.91 3.71
C 1.03 1.41 -4.19
H 2.50 -6.72 3.59
C -2.52 3.13 -1.43
H 2.72 0.26 -4.83
C 0.26 -0.85 -2.80
H 2.02 -1.76 -3.59
C -0.26 -0.40 1.24
H -3.98 3.54 0.13
H -0.73 2.33 -3.38
C -0.54 0.29 -2.72
C -1.29 3.13 0.66
H -0.17 -1.47 3.96
C 1.42 -0.87 -3.55
C 0.89 -1.41 4.20
H -4.66 3.44 -1.49
H 1.09 1.57 -0.86
C -1.76 0.30 -1.83
H 1.14 -2.18 4.93
H -2.54 2.61 -2.39
C 1.22 -3.26 2.15
N -1.44 2.51 -0.65
H 2.98 -5.14 1.70
O 1.59 -4.33 2.99
C 1.13 -0.57 1.52
P 1.95 -1.64 2.72
H 2.87 0.44 0.54
H -1.09 -0.87 1.74
H -2.85 4.95 -2.53
H -2.14 2.91 1.33
N 0.89 0.91 -0.12
H 1.32 2.30 -4.73
C -2.19 4.59 -1.74
H 3.15 -5.54 4.73
C 1.81 0.27 0.65
SMILES: CCOC[P@](C)c1c[nH]c([C@H](Cc2ccccc2)N(C)C(C)C)c1

26
C10H14O2
H -0.73 0.13 -2.52
C 0.16 -0.05 1.63
H -0.24 -0.76 2.35
H -1.08 -1.70 -0.81
O 0.45 1.97 -0.50
H -1.61 -1.74 0.85
C 2.22 -1.03 -1.75
C 0.15 0.81 -0.70
H 2.78 -0.39 -2.43
C 1.23 0.80 2.11
C -0.35 -0.10 0.38
C -3.02 0.87 -0.24
H 1.23 0.02 4.08
H 0.85 0.92 -2.70
C -1.43 -1.07 0.01
C 1.67 0.72 3.38
H -3.98 1.26 -0.55
H 1.67 1.52 1.43
H 2.59 -2.05 -1.82
H 2.35 -0.67 -0.72
C -2.73 -0.42 -0.39
H -3.47 -1.08 -0.83
C 0.27 0.22 -2.10
O 0.85 -1.07 -2.11
H 2.47 1.35 3.74
H -2.32 1.57 0.20
SMILES: C=C/C=C(/CC=C)C(=O)COC

26
C10H14O2
H 0.80 1.05 -1.30
C -1.31 -0.00 -2.13
C -0.43 -0.45 2.49
H -0.62 -2.20 -0.86
H 1.61 1.67 1.64
C -0.91 0.75 1.72
C 0.41 -1.38 2.05
C 2.89 1.99 0.01
H -2.22 -0.43 -2.57
H 0.70 -2.21 2.68
C -0.57 0.72 0.26
C -0.43 -2.16 -1.94
O -0.20 -0.83 -2.37
H 0.83 -1.34 1.06
H -1.29 -2.59 -2.46
H -1.10 0.95 -2.61
H 3.05 1.93 -1.06
H -2.00 0.81 1.81
H 3.72 2.34 0.62
H 0.46 -2.73 -2.17
C 0.63 1.12 -0.23
H -0.52 1.65 2.19
H -0.83 -0.53 3.50
C 1.73 1.62 0.56
O -2.75 0.01 -0.25
C -1.62 0.23 -0.65
SMILES: C=C/C=C(\CC=C)C(=O)COC